Bond lengths and angles (computed, isolated molecules, atoms numbered as in the SMILES, hydrogens last)

C=CCN/C=C\c1ccc(C#N)cc1

bond,length (Å)
C1=C2,1.331
C2-C3,1.504
C3-N4,1.448
N4-C5,1.377
C5=C6,1.349
C6-C7,1.459
C7:C8,1.404
C8:C9,1.383
C9:C10,1.398
C10-C11,1.433
C11#N12,1.159
C10:C13,1.394
C13:C14,1.387
C14:C7,1.403

angle,value (degrees)
C1-C2-C3,125.0
C2-C3-N4,115.5
C3-N4-C5,118.1
N4-C5-C6,128.2
C5-C6-C7,127.0
C6-C7-C8,119.1
C6-C7-C14,123.1
C8-C7-C14,117.8
C7-C8-C9,121.5
C8-C9-C10,119.8
C9-C10-C11,120.1
C9-C10-C13,119.7
C11-C10-C13,120.2
C10-C11-N12,179.9

COc1ccc([C@H]2C=C[C@H]([N+](=O)[O-])C=C2)cc1

bond,length (Å)
C1-O2,1.414
O2-C3,1.359
C3:C4,1.390
C4:C5,1.397
C5:C6,1.386
C6-C7,1.518
C7-C8,1.499
C8=C9,1.332
C9-C10,1.496
C10-N11,1.529
N11=O12,1.221
N11-O13,1.217
C10-C14,1.489
C14=C15,1.332
C6:C16,1.399
C16:C17,1.382
C17:C3,1.398
C15-C7,1.499

angle,value (degrees)
C1-O2-C3,116.9
O2-C3-C4,124.5
O2-C3-C17,115.7
C4-C3-C17,119.8
C3-C4-C5,119.3
C4-C5-C6,121.5
C5-C6-C7,121.3
C5-C6-C16,118.3
C7-C6-C16,120.4
C6-C7-C8,111.1
C6-C7-C15,110.9
C8-C7-C15,112.1
C7-C8-C9,124.3
C8-C9-C10,122.4

CC(=O)OC[C@@](N)(C#N)C(F)(F)F

bond,length (Å)
C1-C2,1.494
C2=O3,1.202
C2-O4,1.358
O4-C5,1.416
C5-C6,1.538
C6-N7,1.443
C6-C8,1.476
C8#N9,1.155
C6-C10,1.542
C10-F11,1.333
C10-F12,1.334
C10-F13,1.331

angle,value (degrees)
C1-C2-O3,126.3
C1-C2-O4,110.3
O3-C2-O4,123.4
C2-O4-C5,115.9
O4-C5-C6,109.9
C5-C6-N7,110.2
C5-C6-C8,109.5
C5-C6-C10,108.0
N7-C6-C8,108.7
N7-C6-C10,112.7
C8-C6-C10,107.7
C6-C8-N9,179.8
C6-C10-F11,111.9
C6-C10-F12,110.1